Geometry (computed, isolated molecules, Å, at the energy minimum)

O=C(Nc1n[nH]cc1Cl)c1ccc(S)c(O)c1, C10H8ClN3O2S

25
O=C(Nc1n[nH]cc1Cl)c1ccc(S)c(O)c1
C 1.8892 2.2349 -0.8235
H -5.1129 -3.0319 -0.1759
C 0.7670 1.4288 -0.7049
C -0.2704 -0.7738 0.0182
H -1.5445 0.8101 0.2818
H 5.1150 0.6701 0.3803
O 4.4359 0.0146 0.5941
O -0.1340 -1.9738 0.1174
H -0.1820 1.7766 -1.0864
C 3.1310 1.7879 -0.3782
C 0.8906 0.1573 -0.1393
Cl -2.4895 -2.6868 -1.8992
S 4.5832 2.7920 -0.5686
C -4.3850 -2.2794 0.0653
H -5.3090 -1.3371 1.7199
H 4.6153 3.2730 0.6823
N -4.5409 -1.4035 1.0801
C -2.6778 -0.8890 0.2373
N -1.5056 -0.1623 0.0287
N -3.5119 -0.5497 1.2112
C 2.1286 -0.3077 0.2835
C 3.2530 0.5022 0.1661
H 1.8159 3.2170 -1.2681
C -3.1792 -1.9675 -0.5181
H 2.2182 -1.3020 0.6962

Rotational constants (GHz): 1.087, 0.150, 0.144

O=C(Nc1n[nH]cc1SC[C@H]1S[C@@H](B(O)O)C[C@@H]1F)n1cnnn1, C10H13BFN7O3S2

37
O=C(Nc1n[nH]cc1SC[C@H]1S[C@@H](B(O)O)C[C@@H]1F)n1cnnn1
O -1.4215 -3.4229 2.6396
N -2.9754 4.3621 -2.7444
N 0.5518 -2.6105 -2.4804
O 0.0337 1.7533 -3.7784
S -0.2128 -0.8324 0.9172
H 2.6267 -0.4088 0.6928
C 1.6538 -1.9321 -2.1094
H 0.5984 -4.1305 3.6862
C 0.8739 1.0074 2.5375
H 1.7317 -0.8501 3.1514
H 0.2610 1.5145 0.5555
C -1.9381 3.7577 -3.2637
O 0.6973 -3.1796 3.5977
N -1.0011 0.4458 -2.2007
H 1.7550 1.6065 2.7703
H -1.7962 0.4086 -1.5804
N -1.8115 2.5458 -2.6934
H -1.3065 -0.5839 3.0471
N -2.8078 2.4020 -1.7921
H -2.1418 -2.9624 2.2085
C 2.1730 0.5405 0.4097
C -0.3746 -1.0574 2.7328
C 0.8083 -0.2900 3.3070
C 1.2641 -0.6202 -1.9314
C 0.7940 0.6985 1.0428
H 0.4733 -3.5881 -2.6905
B -0.3834 -2.6135 2.9999
S 2.2213 0.7372 -1.3947
H 2.8232 1.3497 0.7517
N -0.5427 -1.8380 -2.5926
C -0.1104 -0.6340 -2.2578
H 2.6102 -2.4076 -1.9841
H -1.2720 4.1296 -4.0190
F -0.2363 1.7753 2.8804
H 0.6942 -0.1035 4.3742
C -0.8195 1.5445 -2.9586
N -3.4932 3.4864 -1.8309

Rotational constants (GHz): 0.287, 0.140, 0.122

O=C(Nc1n[nH]nc1C[C@H](O)F)c1cc([N+](=O)[O-])cc(O)c1O, C11H10FN5O6

33
O=C(Nc1n[nH]nc1C[C@H](O)F)c1cc([N+](=O)[O-])cc(O)c1O
H 0.5779 5.0351 0.8191
O 0.7801 -1.1267 -2.3437
H -1.3104 0.7887 3.2381
O -0.7622 4.3588 2.9719
H 0.2670 -0.6713 -0.4771
C -0.5721 2.1297 2.1636
N -0.2580 -4.4224 0.9372
H -1.6065 -2.0065 -2.1504
N 1.5705 3.5445 -1.1733
O 1.9696 2.7144 -1.9814
O -0.9901 -0.6100 2.4208
C 0.8150 3.0611 -0.0175
N -0.0448 -3.2170 1.4406
O 1.7603 4.7472 -1.2640
C 0.3400 -2.3224 -2.9021
C -0.3204 3.5081 2.0220
O -1.2427 1.7759 3.2668
N -0.0718 -1.0504 0.3931
C -0.4356 -0.2141 1.3968
C 0.3746 3.9821 0.9313
H 1.1411 -3.0621 -2.9356
H 1.5660 -0.8288 -2.8107
C -0.5589 -3.2171 -0.7355
C -0.2389 -2.4320 0.3866
F -0.0351 -2.0909 -4.2069
H -1.2053 3.8322 3.6483
H -1.2800 -3.6645 -2.6652
H -0.2161 -5.2418 1.5150
C -0.1307 1.2246 1.1915
N -0.5602 -4.4925 -0.3460
C 0.5795 1.7091 0.0887
H 0.9660 1.0686 -0.6876
C -0.8679 -2.8095 -2.1346

Rotational constants (GHz): 0.356, 0.162, 0.116

O=C(Nc1nc(B(O)O)c[nH]1)N1CC[C@H]2[C@@H](CCC[C@H]2CO)C1, C14H23BN4O4

46
O=C(Nc1nc(B(O)O)c[nH]1)N1CC[C@H]2[C@@H](CCC[C@H]2CO)C1
C -1.6027 -1.5686 -2.0582
H 8.6993 -0.6629 2.3996
H -5.0611 -1.6230 -2.1056
H -0.8927 2.6984 -0.8084
C -0.9750 2.1030 0.1099
C -4.5464 -0.5689 0.3083
B 6.8908 -0.5149 1.7416
H 0.6524 -0.7149 -0.8259
H -2.4545 0.9571 1.1432
C -2.9807 -2.2184 -2.0592
N 3.8438 1.6112 2.0149
H -0.8219 -2.3305 -1.9957
H -1.4521 -1.0349 -3.0040
N 2.2872 0.5188 0.5248
O 7.0178 -1.6371 0.9779
C 5.5502 0.2553 1.7367
H -4.6416 0.7272 -1.3067
O 1.3481 2.3399 1.4910
H -5.5574 -0.9506 0.1339
O -3.7301 -1.5844 0.8851
C -3.9796 -0.0996 -1.0228
C -4.0742 -1.1559 -2.1300
H -4.1321 -1.8568 1.7114
H -4.6241 0.2812 0.9917
H -0.7835 2.7570 0.9532
H -3.9935 -0.6436 -3.0938
H 0.0710 0.5386 -1.9248
H 2.2211 -0.2568 -0.1054
C 5.1437 1.3808 2.3998
N 4.5000 -0.2133 0.9390
H 5.6539 2.0191 3.0970
O 7.9402 -0.0850 2.4974
H 6.1909 -1.7958 0.5114
C 1.2314 1.3735 0.7421
N 0.0594 1.0740 0.1057
H -3.0743 -2.8938 -2.9109
H -3.1007 -2.8121 -1.1535
H 3.1927 2.3375 2.2706
C -2.3538 1.4720 0.1855
C -2.5587 0.4841 -0.9553
H -2.4132 1.0335 -1.8978
C -0.0869 0.0745 -0.9414
C 3.5220 0.6277 1.1451
H -1.5552 -1.1238 0.0386
C -1.4627 -0.5823 -0.9052
H -3.1066 2.2634 0.1491

Rotational constants (GHz): 0.642, 0.090, 0.084

O=C(Nc1nc(B(O)OB(O)O)ns1)n1cncn1, C5H6B2N6O5S

25
O=C(Nc1nc(B(O)OB(O)O)ns1)n1cncn1
B -4.5642 -1.5192 -1.9263
C 2.1447 1.5416 0.4179
H 4.1480 3.4904 0.6045
N 1.4476 0.3965 0.6283
H -1.3633 -2.9283 0.8184
O -3.7730 -2.2295 -1.0462
O -5.7283 -2.1328 -2.2726
O -2.2152 -3.1203 0.4163
H -3.4140 0.0513 -2.1415
C -1.5970 -0.8816 -0.5116
B -2.6003 -2.1150 -0.4025
O 1.8023 2.4398 -0.3114
N 3.3430 1.5908 1.1526
S -0.5309 1.2337 -1.0896
N 5.2404 2.2730 1.9892
C 4.2610 2.5901 1.1814
C 0.2397 0.1646 0.0129
H -6.2306 -1.5886 -2.8797
N -0.4395 -0.9277 0.2302
N 3.7363 0.5790 1.9750
O -4.2654 -0.3025 -2.4422
N -1.7956 0.1850 -1.2588
C 4.8731 1.0373 2.4476
H 1.8178 -0.2971 1.2634
H 5.4634 0.4696 3.1447

Rotational constants (GHz): 1.219, 0.129, 0.116